Computed enthalpies of isomers (gas phase, 298.15 K, machine-learned potential, ±0.2 kcal/mol)

C11H14N8O2S

isomer,ΔH relative to the lowest isomer listed (kcal/mol)
CC(C)(C)c1c(/N=N\c2cnccn2)nnnc1S(N)(=O)=O,3.6
CC(C)(C)c1c(/N=N/c2cnccn2)nnnc1S(N)(=O)=O,0.0

C11H12FNO2

isomer,ΔH relative to the lowest isomer listed (kcal/mol)
COC[C@@H]1NC(=O)[C@H]1c1ccc(F)cc1,0.0
COC[C@@H]1NC(=O)[C@@H]1c1ccc(F)cc1,0.0

C6H7BrO2

isomer,ΔH relative to the lowest isomer listed (kcal/mol)
C=C[C@@H](Br)O/C=C/C=O,0.0
C=C[C@@H](Br)O/C=C\C=O,1.9